# Calculated interaction energies (gas phase, molecules kept rigid in the shapes that they have in contact, zero with the same shapes far apart, ±0.1 kcal/mol)

## N=C=NCCF and CCl, H···Cl

distance (Å): interaction energy (kcal/mol)
2.12: -2.2
2.32: -4.2
2.52: -4.6
2.72: -4.4
2.92: -3.9
3.22: -3.0
3.52: -2.3
4.02: -1.4
4.52: -0.9
5.52: -0.4
6.52: -0.2
8.52: -0.1

## NCC1=CCC1 and C#N, N···H

1.67: -4.0
1.87: -6.9
2.07: -7.5
2.27: -7.2
2.47: -6.4
2.77: -5.1
3.07: -3.9
3.57: -2.6
4.07: -1.7
5.07: -0.8
6.07: -0.4
8.07: -0.2

## C#CC(=O)C=O and CF, C···F

2.38: -1.4
2.58: -3.6
2.78: -4.0
2.98: -3.8
3.18: -3.3
3.48: -2.5
3.78: -1.8
4.28: -1.0
4.78: -0.6
5.78: -0.2
6.78: -0.1
8.78: 0.0

## [Br-] and NC(N)=O, Br···H

2.05: -21.2
2.25: -24.9
2.45: -25.8
2.65: -25.2
2.85: -23.8
3.15: -21.2
3.45: -18.5
3.95: -14.6
4.45: -11.6
5.45: -7.7
6.45: -5.4
8.45: -3.1